Computed electron affinities of radicals (gas phase, 298.15 K, machine-learned potential, ±2 kJ/mol)

radical: anion, electron affinity (kJ/mol)
- C#CC1CCC[C](C(=O)OC)C1: C#CC1CCC[C-](C(=O)OC)C1, 158
- NCC1CC(O)C[CH]C1=O: NCC1CC(O)C[CH-]C1=O, 183
- NC[C]1CC(O)CCC1=O: NC[C-]1CC(O)CCC1=O, 195
- NC(=O)[CH]NS(=O)(=O)c1ccccc1: NC(=O)[CH-]NS(=O)(=O)c1ccccc1, 196
- [CH2]C(=O)OC1CC(F)CO1: [CH2-]C(=O)OC1CC(F)CO1, 199
- NCCCCCC[O]: NCCCCCC[O-], 208
- [CH2]C(=O)CC(=O)OC(C)CF: [CH2-]C(=O)CC(=O)OC(C)CF, 227
- [CH2]S(=O)CO[N+](=O)[O-]: [CH2-]S(=O)CO[N+](=O)[O-], 229
- NCC1CC([O])CCC1=O: NCC1CC([O-])CCC1=O, 239
- CC(=O)[CH]C(=O)OC(C)CF: CC(=O)[CH-]C(=O)OC(C)CF, 277
- C#Cc1ccc2c(c1)[N]C=C2Br: C#Cc1ccc2c(Br)c[n-]c2c1, 280
- [C]#CC1CCCC(C(=O)OC)C1: [C-]#CC1CCCC(C(=O)OC)C1, 299
- [C]#Cc1ccc2c(Br)c[nH]c2c1: [C-]#Cc1ccc2c(Br)c[nH]c2c1, 304
- NC(=O)C[N]S(=O)(=O)c1ccccc1: NC(=O)C[N-]S(=O)(=O)c1ccccc1, 345
- [NH]C(=O)CNS(=O)(=O)c1ccccc1: [NH-]C(=O)CNS(=O)(=O)c1ccccc1, 357
- CONC(Cl)C([O])=O: CONC(Cl)C(=O)[O-], 393